Geometry (calculated, isolated molecules, Å, at the energy minimum)

15
C4H6F2OS2
C -0.973 -2.213 -0.679
H 1.462 1.608 1.306
H -1.645 -0.481 0.394
H -1.812 -2.029 1.280
S 0.384 -1.267 1.483
F -0.847 1.649 0.252
H 2.383 1.714 -0.207
C -1.193 -1.446 0.593
H -0.587 -3.239 -0.554
C 0.288 1.886 -0.459
O -1.163 -1.743 -1.773
C 1.483 1.313 0.259
S 1.651 -0.481 0.104
F 0.423 3.236 -0.536
H 0.146 1.491 -1.463
SMILES: O=CCSSCC(F)F

25
C10H13NO
C 0.593 -0.227 -1.482
H 1.162 0.195 3.075
H -2.122 -2.824 -2.425
C -1.650 -1.077 -1.270
H 2.285 2.255 -0.277
C -1.365 -2.100 -2.162
C -0.680 -0.137 -0.923
H -2.636 -0.996 -0.834
C 0.861 0.786 2.215
H 2.597 0.228 1.203
H 1.879 -1.303 -2.801
C -0.089 -2.180 -2.717
N -1.576 0.485 2.536
C 0.885 -1.254 -2.380
H 0.150 -2.970 -3.415
H -1.493 0.046 3.443
H -0.935 0.654 -0.238
H -1.498 -0.261 1.854
H -0.708 2.046 1.463
H -0.486 2.125 3.189
H 0.539 2.080 -0.174
C 1.678 0.802 1.158
C 1.482 1.535 -0.132
C -0.482 1.441 2.340
O 1.608 0.652 -1.245
SMILES: NC/C=C\COc1ccccc1

14
C5H6BrFO
H 0.253 2.822 0.375
F -1.485 -3.138 -0.182
C -0.091 0.063 0.804
C -0.651 -1.151 0.721
H -1.549 -1.408 -1.215
C 0.935 2.182 -0.178
H 1.206 2.621 -1.130
O 0.253 0.353 -1.515
Br 2.551 2.054 0.892
H 0.042 0.531 1.769
C -0.888 -1.933 -0.528
C 0.357 0.801 -0.389
H -0.976 -1.646 1.628
H 0.041 -2.150 -1.052
SMILES: O=C(/C=C\CF)CBr

44
C15H21N7O
H -0.656 1.567 3.353
C 1.051 2.771 0.147
H 3.360 1.403 -0.025
C -1.738 -1.535 2.133
N -0.771 -0.569 2.537
C -0.566 0.558 1.627
C -1.349 -2.435 -1.226
H -1.065 2.690 -0.220
H 0.589 0.144 -2.148
N -2.005 -1.733 -0.276
H 2.318 -0.932 1.457
H -1.879 3.045 1.972
H -0.506 4.275 0.222
C -0.380 3.216 0.446
N -0.684 -3.195 -3.364
C -0.784 2.989 1.900
H -1.503 0.683 1.065
C 0.572 0.259 0.654
N 0.264 2.141 -2.453
H 1.659 2.874 1.047
C 0.628 1.154 -1.736
C 0.219 -4.015 -2.739
H 2.764 -0.065 -0.829
H 1.142 -4.774 -0.956
H -2.713 -1.072 2.007
N -1.452 -2.176 0.836
O -0.143 1.701 -3.724
H 1.492 3.405 -0.622
C 1.129 1.328 -0.341
H -2.158 -1.777 -3.144
C -0.410 -3.274 -0.598
C 0.409 -4.108 -1.385
H -1.786 -2.336 2.865
H -0.376 3.789 2.520
N -0.492 -3.084 0.736
H 0.812 -4.621 -3.410
C -1.454 -2.423 -2.635
C 2.531 0.701 -0.090
H 0.110 -1.013 2.764
H -0.380 2.522 -4.161
H 0.311 -0.624 0.068
H 2.157 0.735 2.073
N -0.265 1.731 2.435
C 1.997 0.080 1.218
SMILES: O/N=C/[C@@]12CCCN[C@H](NCn3nc4ccncc4n3)[C@@H]1CC2